Conformers of CN(C)[C@@H]1CCC[C@@H](O)C1, calculated (isolated molecules, atoms numbered as in the SMILES, hydrogens last, from a machine-learned potential, ±0.4 kJ/mol):

conformer: shape, ΔE (kJ/mol)
1: C1-N2-C4-C5 179°; C7-C8-O9-H25 -59°; N2 on C4 axial; O9 on C8 equatorial, 0.00
2: C1-N2-C4-C5 -73°; C7-C8-O9-H25 178°; N2 on C4 equatorial; O9 on C8 axial, 1.21
3: C1-N2-C4-C5 -74°; C7-C8-O9-H25 -59°; N2 on C4 equatorial; O9 on C8 axial, 2.32
4: C1-N2-C4-C5 -162°; C7-C8-O9-H25 57°; N2 on C4 equatorial; O9 on C8 axial, 5.69
5: C1-N2-C4-C5 74°; C7-C8-O9-H25 178°; N2 on C4 axial; O9 on C8 equatorial, 19.64